Conformers (calculated, isolated molecules, atoms numbered as in the SMILES, hydrogens last, from a machine-learned potential, ±0.4 kJ/mol)

**COC(=O)CCCS**

conformer: shape | energy above the lowest (kJ/mol)
1: C1-O2-C3-O4 0°; O2-C3-C5-C6 172°; C3-C5-C6-C7 -68°; C5-C6-C7-S8 -62°; C6-C7-S8-H18 -65° | 0.0
2: C1-O2-C3-O4 0°; O2-C3-C5-C6 79°; C3-C5-C6-C7 53°; C5-C6-C7-S8 59°; C6-C7-S8-H18 -77° | 1.3
3: C1-O2-C3-O4 1°; O2-C3-C5-C6 -170°; C3-C5-C6-C7 65°; C5-C6-C7-S8 64°; C6-C7-S8-H18 -78° | 1.6
4: C1-O2-C3-O4 0°; O2-C3-C5-C6 -177°; C3-C5-C6-C7 179°; C5-C6-C7-S8 63°; C6-C7-S8-H18 65° | 2.8
5: C1-O2-C3-O4 0°; O2-C3-C5-C6 -171°; C3-C5-C6-C7 67°; C5-C6-C7-S8 63°; C6-C7-S8-H18 -177° | 4.1

**N#C[C@@H]1N[C@@H]1Oc1ccccc1**

1: N4-C5-O6-C7 85°; C5-O6-C7-C8 -12° | 0.0
2: N4-C5-O6-C7 -160°; C5-O6-C7-C8 -173° | 1.3
3: N4-C5-O6-C7 -168°; C5-O6-C7-C8 -72° | 6.5

**CO[C@@](O)(Cc1ccncc1)C(C)=O**

1: C1-O2-C3-O4 52°; O2-C3-O4-H18 -119°; O2-C3-C5-C6 170°; C3-C5-C6-C7 74°; O2-C3-C12-C13 -52°; hydrogen bond O4-H···O14 1.95 Å | 0.0
2: C1-O2-C3-O4 -58°; O2-C3-O4-H18 -98°; O2-C3-C5-C6 163°; C3-C5-C6-C7 -117°; O2-C3-C12-C13 -62°; hydrogen bond O4-H···O14 1.97 Å | 3.4
3: C1-O2-C3-O4 51°; O2-C3-O4-H18 -130°; O2-C3-C5-C6 59°; C3-C5-C6-C7 109°; O2-C3-C12-C13 -40°; hydrogen bond O4-H···O14 1.96 Å | 4.5
4: C1-O2-C3-O4 -48°; O2-C3-O4-H18 -120°; O2-C3-C5-C6 57°; C3-C5-C6-C7 111°; O2-C3-C12-C13 -41°; hydrogen bond O4-H···O14 1.95 Å | 8.5
5: C1-O2-C3-O4 -21°; O2-C3-O4-H18 -104°; O2-C3-C5-C6 -63°; C3-C5-C6-C7 98°; O2-C3-C12-C13 -61°; hydrogen bond O4-H···O14 1.94 Å | 9.6

**CSc1ccc2c(C=O)nn(C(C)(C)C)c2c1C(F)F**

1: C1-S2-C3-C4 29°; C6-C7-C8-O9 1°; N10-N11-C12-C13 33°; C16-C17-C18-F19 -17° | 0.0
2: C1-S2-C3-C4 -106°; C6-C7-C8-O9 1°; N10-N11-C12-C13 33°; C16-C17-C18-F19 101° | 1.2
3: C1-S2-C3-C4 76°; C6-C7-C8-O9 0°; N10-N11-C12-C13 3°; C16-C17-C18-F19 -120° | 1.6

**CCO[C@@]12CCC[C@H]1CC[C@@H]1NCOC[C@@H]12**

1: C1-C2-O3-C4 166°; C2-O3-C4-C5 54°; O3 on C4 axial; C5 on C4 equatorial; C7 on C8 equatorial; N12 on C11 equatorial; C15 on C16 axial; C10 on C11 axial; C4 on C16 equatorial | 0.0
2: C1-C2-O3-C4 68°; C2-O3-C4-C5 37°; O3 on C4 axial; C5 on C4 equatorial; C7 on C8 equatorial; N12 on C11 equatorial; C15 on C16 axial; C10 on C11 axial; C4 on C16 equatorial | 11.6
3: C1-C2-O3-C4 -166°; C2-O3-C4-C5 74°; O3 on C4 axial; C5 on C4 equatorial; C7 on C8 equatorial; N12 on C11 equatorial; C15 on C16 axial; C10 on C11 axial; C4 on C16 equatorial | 14.5
4: C1-C2-O3-C4 162°; C2-O3-C4-C5 54° | 18.8

**CC(=O)NCCc1cccc([N+](=O)[O-])c1**

1: C1-C2-N4-C5 -170°; C2-N4-C5-C6 68°; N4-C5-C6-C7 54°; C5-C6-C7-C8 89°; C10-C11-N12-O13 9° | 0.0
2: C1-C2-N4-C5 179°; C2-N4-C5-C6 -73°; N4-C5-C6-C7 -58°; C5-C6-C7-C8 98°; C10-C11-N12-O13 179° | 0.9
3: C1-C2-N4-C5 177°; C2-N4-C5-C6 -71°; N4-C5-C6-C7 -55°; C5-C6-C7-C8 99°; C10-C11-N12-O13 0° | 0.9
4: C1-C2-N4-C5 174°; C2-N4-C5-C6 -67°; N4-C5-C6-C7 -53°; C5-C6-C7-C8 96°; C10-C11-N12-O13 -1° | 1.1
5: C1-C2-N4-C5 179°; C2-N4-C5-C6 -77°; N4-C5-C6-C7 174°; C5-C6-C7-C8 -83°; C10-C11-N12-O13 0° | 2.2